## Electron affinities of radicals (computed, gas phase, 298.15 K, from a machine-learned potential, ±2 kJ/mol)

radical	anion	electron affinity (kJ/mol)
CCCN(C)C(=O)[CH]CO	CCCN(C)C(=O)[CH-]CO	178.9
CCCN(C)C(=O)CC[O]	CCCN(C)C(=O)CC[O-]	224.5
CCCN(C)C(=O)[CH]N	CCCN(C)C(=O)[CH-]N	85.4
CCCN(C)C(=O)C[NH]	CCCN(C)C(=O)C[NH-]	110.8
CCCN(C)C(=O)[CH]OC	CCCN(C)C(=O)[CH-]OC	120.6
CCCN(C)C(=O)[CH]S	CCCN(C)C(=O)[CH-]S	142.5
CCCN(C)C(=O)C[S]	CCCN(C)C(=O)C[S-]	238.5
CCCN(C)C(=O)[CH]c1ccccc1	CCCN(C)C(=O)[CH-]c1ccccc1	179.5
CCN(C)C(=O)[CH]Br	CCN(C)C(=O)[CH-]Br	180.8
CCN(C)C(=O)[CH]C#N	CCN(C)C(=O)[CH-]C#N	247.3
CCN(C)C(=O)[CH]C(=O)OC	CCN(C)C(=O)[CH-]C(=O)OC	236.9